Bond lengths and angles (calculated, gas phase, atoms numbered as in the SMILES, hydrogens last)

**COc1ccc([P@@H]CC(C)(C)C)cc1**

| bond | length (Å) |
| --- | --- |
| C1-O2 | 1.414 |
| O2-C3 | 1.357 |
| C3:C4 | 1.390 |
| C4:C5 | 1.396 |
| C5:C6 | 1.390 |
| C6-P7 | 1.826 |
| P7-C8 | 1.859 |
| C8-C9 | 1.537 |
| C9-C10 | 1.527 |
| C9-C11 | 1.527 |
| C9-C12 | 1.528 |
| C6:C13 | 1.403 |
| C13:C14 | 1.381 |
| C14:C3 | 1.398 |
| C1-H15 | 1.091 |
| C1-H16 | 1.091 |
| C1-H17 | 1.085 |
| C4-H18 | 1.079 |
| C5-H19 | 1.083 |
| P7-H20 | 1.413 |
| C8-H21 | 1.093 |
| C8-H22 | 1.094 |
| C10-H23 | 1.091 |
| C10-H24 | 1.091 |
| C10-H25 | 1.091 |
| C11-H26 | 1.090 |
| C11-H27 | 1.091 |
| C11-H28 | 1.091 |
| C12-H29 | 1.091 |
| C12-H30 | 1.091 |
| C12-H31 | 1.091 |
| C13-H32 | 1.083 |
| C14-H33 | 1.081 |

| angle | value (degrees) |
| --- | --- |
| C1-O2-C3 | 116.9 |
| O2-C3-C4 | 124.5 |
| O2-C3-C14 | 115.6 |
| C4-C3-C14 | 119.8 |
| C3-C4-C5 | 119.3 |
| C4-C5-C6 | 121.8 |
| C5-C6-P7 | 118.9 |
| C5-C6-C13 | 117.8 |
| P7-C6-C13 | 123.3 |
| C6-P7-C8 | 102.1 |
| P7-C8-C9 | 115.6 |
| C8-C9-C10 | 110.8 |
| C8-C9-C11 | 110.3 |
| C8-C9-C12 | 108.0 |

**C[Si](C)(C)[C@@H]1CCCCC[C@@H]1S[C@@H]1C[C@@H]2CNCCS[C@@H]2C1**

| bond | length (Å) |
| --- | --- |
| C1-Si2 | 1.875 |
| Si2-C3 | 1.869 |
| Si2-C4 | 1.870 |
| Si2-C5 | 1.899 |
| C5-C6 | 1.540 |
| C6-C7 | 1.533 |
| C7-C8 | 1.532 |
| C8-C9 | 1.530 |
| C9-C10 | 1.528 |
| C10-C11 | 1.535 |
| C11-S12 | 1.827 |
| S12-C13 | 1.811 |
| C13-C14 | 1.526 |
| C14-C15 | 1.527 |
| C15-C16 | 1.530 |
| C16-N17 | 1.456 |
| N17-C18 | 1.451 |
| C18-C19 | 1.533 |
| C19-S20 | 1.802 |
| S20-C21 | 1.817 |
| C21-C22 | 1.549 |
| C11-C5 | 1.536 |
| C22-C13 | 1.545 |
| C21-C15 | 1.541 |
| C1-H23 | 1.091 |
| C1-H24 | 1.091 |
| C1-H25 | 1.091 |
| C3-H26 | 1.088 |
| C3-H27 | 1.091 |
| C3-H28 | 1.092 |
| C4-H29 | 1.092 |
| C4-H30 | 1.092 |
| C4-H31 | 1.090 |
| C5-H32 | 1.101 |
| C6-H33 | 1.094 |
| C6-H34 | 1.093 |
| C7-H35 | 1.092 |
| C7-H36 | 1.093 |
| C8-H37 | 1.092 |
| C8-H38 | 1.092 |
| C9-H39 | 1.091 |
| C9-H40 | 1.092 |
| C10-H41 | 1.095 |
| C10-H42 | 1.091 |
| C11-H43 | 1.092 |
| C13-H44 | 1.093 |
| C14-H45 | 1.090 |
| C14-H46 | 1.093 |
| C15-H47 | 1.098 |
| C16-H48 | 1.093 |
| C16-H49 | 1.093 |
| N17-H50 | 1.010 |
| C18-H51 | 1.090 |
| C18-H52 | 1.094 |
| C19-H53 | 1.090 |
| C19-H54 | 1.091 |
| C21-H55 | 1.091 |
| C22-H56 | 1.089 |
| C22-H57 | 1.089 |

| angle | value (degrees) |
| --- | --- |
| C1-Si2-C3 | 107.8 |
| C1-Si2-C4 | 108.5 |
| C1-Si2-C5 | 105.9 |
| C3-Si2-C4 | 110.8 |
| C3-Si2-C5 | 113.4 |
| C4-Si2-C5 | 110.2 |
| Si2-C5-C6 | 111.8 |
| Si2-C5-C11 | 115.4 |
| C6-C5-C11 | 115.0 |
| C5-C6-C7 | 113.7 |
| C6-C7-C8 | 116.0 |
| C7-C8-C9 | 116.0 |
| C8-C9-C10 | 115.7 |
| C9-C10-C11 | 115.3 |

**C[Si](C)(C)[C@@H]1CCCCC[C@@H]1S[C@@H]1C[C@H]2CNCCS[C@H]2C1**

| bond | length (Å) |
| --- | --- |
| C1-Si2 | 1.870 |
| Si2-C3 | 1.873 |
| Si2-C4 | 1.872 |
| Si2-C5 | 1.899 |
| C5-C6 | 1.539 |
| C6-C7 | 1.537 |
| C7-C8 | 1.527 |
| C8-C9 | 1.528 |
| C9-C10 | 1.522 |
| C10-C11 | 1.531 |
| C11-S12 | 1.820 |
| S12-C13 | 1.818 |
| C13-C14 | 1.532 |
| C14-C15 | 1.544 |
| C15-C16 | 1.530 |
| C16-N17 | 1.455 |
| N17-C18 | 1.448 |
| C18-C19 | 1.524 |
| C19-S20 | 1.805 |
| S20-C21 | 1.804 |
| C21-C22 | 1.529 |
| C11-C5 | 1.540 |
| C22-C13 | 1.527 |
| C21-C15 | 1.557 |
| C1-H23 | 1.091 |
| C1-H24 | 1.092 |
| C1-H25 | 1.090 |
| C3-H26 | 1.092 |
| C3-H27 | 1.092 |
| C3-H28 | 1.092 |
| C4-H29 | 1.091 |
| C4-H30 | 1.091 |
| C4-H31 | 1.091 |
| C5-H32 | 1.099 |
| C6-H33 | 1.093 |
| C6-H34 | 1.093 |
| C7-H35 | 1.092 |
| C7-H36 | 1.092 |
| C8-H37 | 1.094 |
| C8-H38 | 1.092 |
| C9-H39 | 1.092 |
| C9-H40 | 1.093 |
| C10-H41 | 1.094 |
| C10-H42 | 1.096 |
| C11-H43 | 1.091 |
| C13-H44 | 1.090 |
| C14-H45 | 1.094 |
| C14-H46 | 1.090 |
| C15-H47 | 1.093 |
| C16-H48 | 1.090 |
| C16-H49 | 1.094 |
| N17-H50 | 1.010 |
| C18-H51 | 1.091 |
| C18-H52 | 1.093 |
| C19-H53 | 1.092 |
| C19-H54 | 1.091 |
| C21-H55 | 1.092 |
| C22-H56 | 1.088 |
| C22-H57 | 1.093 |

| angle | value (degrees) |
| --- | --- |
| C1-Si2-C3 | 109.2 |
| C1-Si2-C4 | 108.8 |
| C1-Si2-C5 | 112.8 |
| C3-Si2-C4 | 108.9 |
| C3-Si2-C5 | 109.6 |
| C4-Si2-C5 | 107.4 |
| Si2-C5-C6 | 110.0 |
| Si2-C5-C11 | 113.1 |
| C6-C5-C11 | 116.8 |
| C5-C6-C7 | 118.0 |
| C6-C7-C8 | 116.3 |
| C7-C8-C9 | 113.0 |
| C8-C9-C10 | 115.5 |
| C9-C10-C11 | 117.7 |

**C[Si](C)(C)[C@@H]1CCCCC[C@@H]1S[C@H]1C[C@@H]2CNCCS[C@@H]2C1**

| bond | length (Å) |
| --- | --- |
| C1-Si2 | 1.872 |
| Si2-C3 | 1.870 |
| Si2-C4 | 1.874 |
| Si2-C5 | 1.891 |
| C5-C6 | 1.538 |
| C6-C7 | 1.533 |
| C7-C8 | 1.528 |
| C8-C9 | 1.527 |
| C9-C10 | 1.523 |
| C10-C11 | 1.534 |
| C11-S12 | 1.829 |
| S12-C13 | 1.819 |
| C13-C14 | 1.530 |
| C14-C15 | 1.542 |
| C15-C16 | 1.524 |
| C16-N17 | 1.464 |
| N17-C18 | 1.457 |
| C18-C19 | 1.517 |
| C19-S20 | 1.806 |
| S20-C21 | 1.805 |
| C21-C22 | 1.528 |
| C11-C5 | 1.542 |
| C22-C13 | 1.527 |
| C21-C15 | 1.556 |
| C1-H23 | 1.091 |
| C1-H24 | 1.091 |
| C1-H25 | 1.091 |
| C3-H26 | 1.091 |
| C3-H27 | 1.092 |
| C3-H28 | 1.090 |
| C4-H29 | 1.091 |
| C4-H30 | 1.091 |
| C4-H31 | 1.092 |
| C5-H32 | 1.100 |
| C6-H33 | 1.093 |
| C6-H34 | 1.093 |
| C7-H35 | 1.093 |
| C7-H36 | 1.092 |
| C8-H37 | 1.095 |
| C8-H38 | 1.092 |
| C9-H39 | 1.092 |
| C9-H40 | 1.093 |
| C10-H41 | 1.093 |
| C10-H42 | 1.096 |
| C11-H43 | 1.093 |
| C13-H44 | 1.091 |
| C14-H45 | 1.090 |
| C14-H46 | 1.091 |
| C15-H47 | 1.092 |
| C16-H48 | 1.095 |
| C16-H49 | 1.092 |
| N17-H50 | 1.008 |
| C18-H51 | 1.092 |
| C18-H52 | 1.098 |
| C19-H53 | 1.091 |
| C19-H54 | 1.089 |
| C21-H55 | 1.092 |
| C22-H56 | 1.088 |
| C22-H57 | 1.092 |

| angle | value (degrees) |
| --- | --- |
| C1-Si2-C3 | 108.7 |
| C1-Si2-C4 | 108.7 |
| C1-Si2-C5 | 108.1 |
| C3-Si2-C4 | 109.2 |
| C3-Si2-C5 | 112.8 |
| C4-Si2-C5 | 109.1 |
| Si2-C5-C6 | 110.3 |
| Si2-C5-C11 | 113.3 |
| C6-C5-C11 | 116.2 |
| C5-C6-C7 | 117.1 |
| C6-C7-C8 | 115.7 |
| C7-C8-C9 | 112.9 |
| C8-C9-C10 | 115.9 |
| C9-C10-C11 | 117.1 |

**NC[C@@H]1CS[C@H]2CCC[C@@]12[N+](=O)[O-]**

| bond | length (Å) |
| --- | --- |
| N1-C2 | 1.462 |
| C2-C3 | 1.526 |
| C3-C4 | 1.522 |
| C4-S5 | 1.804 |
| S5-C6 | 1.820 |
| C6-C7 | 1.533 |
| C7-C8 | 1.527 |
| C8-C9 | 1.527 |
| C9-C10 | 1.531 |
| C10-N11 | 1.514 |
| N11=O12 | 1.221 |
| N11-O13 | 1.224 |
| C10-C3 | 1.549 |
| C10-C6 | 1.555 |
| N1-H14 | 1.010 |
| N1-H15 | 1.012 |
| C2-H16 | 1.097 |
| C2-H17 | 1.091 |
| C3-H18 | 1.092 |
| C4-H19 | 1.088 |
| C4-H20 | 1.090 |
| C6-H21 | 1.086 |
| C7-H22 | 1.088 |
| C7-H23 | 1.092 |
| C8-H24 | 1.088 |
| C8-H25 | 1.091 |
| C9-H26 | 1.090 |
| C9-H27 | 1.086 |

| angle | value (degrees) |
| --- | --- |
| N1-C2-C3 | 112.1 |
| C2-C3-C4 | 112.3 |
| C2-C3-C10 | 116.1 |
| C4-C3-C10 | 107.0 |
| C3-C4-S5 | 104.8 |
| C4-S5-C6 | 92.6 |
| S5-C6-C7 | 112.1 |
| S5-C6-C10 | 107.6 |
| C7-C6-C10 | 105.6 |
| C6-C7-C8 | 104.0 |
| C7-C8-C9 | 102.7 |
| C8-C9-C10 | 102.9 |
| C9-C10-N11 | 111.6 |
| C9-C10-C3 | 113.5 |

**CC(=O)N[C@@H]1CC[C@H]([C@@H](C)CNS(=O)(=O)C2CCCC2)S1**

| bond | length (Å) |
| --- | --- |
| C1-C2 | 1.508 |
| C2=O3 | 1.219 |
| C2-N4 | 1.361 |
| N4-C5 | 1.453 |
| C5-C6 | 1.525 |
| C6-C7 | 1.520 |
| C7-C8 | 1.525 |
| C8-C9 | 1.526 |
| C9-C10 | 1.527 |
| C9-C11 | 1.526 |
| C11-N12 | 1.464 |
| N12-S13 | 1.645 |
| S13=O14 | 1.432 |
| S13=O15 | 1.432 |
| S13-C16 | 1.773 |
| C16-C17 | 1.540 |
| C17-C18 | 1.531 |
| C18-C19 | 1.526 |
| C19-C20 | 1.529 |
| C8-S21 | 1.839 |
| S21-C5 | 1.816 |
| C20-C16 | 1.549 |
| C1-H22 | 1.088 |
| C1-H23 | 1.087 |
| C1-H24 | 1.088 |
| N4-H25 | 1.004 |
| C5-H26 | 1.088 |
| C6-H27 | 1.088 |
| C6-H28 | 1.091 |
| C7-H29 | 1.093 |
| C7-H30 | 1.090 |
| C8-H31 | 1.092 |
| C9-H32 | 1.094 |
| C10-H33 | 1.092 |
| C10-H34 | 1.090 |
| C10-H35 | 1.088 |
| C11-H36 | 1.092 |
| C11-H37 | 1.090 |
| N12-H38 | 1.011 |
| C16-H39 | 1.090 |
| C17-H40 | 1.090 |
| C17-H41 | 1.088 |
| C18-H42 | 1.089 |
| C18-H43 | 1.092 |
| C19-H44 | 1.091 |
| C19-H45 | 1.089 |
| C20-H46 | 1.088 |
| C20-H47 | 1.090 |

| angle | value (degrees) |
| --- | --- |
| C1-C2-O3 | 122.4 |
| C1-C2-N4 | 116.0 |
| O3-C2-N4 | 121.6 |
| C2-N4-C5 | 120.3 |
| N4-C5-C6 | 112.5 |
| N4-C5-S21 | 109.5 |
| C6-C5-S21 | 105.4 |
| C5-C6-C7 | 106.4 |
| C6-C7-C8 | 106.9 |
| C7-C8-C9 | 114.7 |
| C7-C8-S21 | 105.0 |
| C9-C8-S21 | 111.7 |
| C8-C9-C10 | 110.6 |
| C8-C9-C11 | 111.9 |